**Heats of reaction, computed (isolated molecules, 298.15 K, from a machine-learned potential, ±0.8 kcal/mol)**

reaction: type | reaction enthalpy (kcal/mol) | ΔG (kcal/mol) | log10 K
C=CCC(=O)Nc1cccc(C)c1 + Br -> Cc1cccc(NC(=O)CC(C)Br)c1: addition of hydrogen bromide to the C=C bond | -19.0 | -7.8 | 5.7